# Calculated electron affinities of radicals (isolated molecules, 298.15 K, machine-learned potential, ±0.5 kcal/mol)

radical	anion	electron affinity (kcal/mol)
CCOCN(C)c1c(C#N)nn(C#N)c1C(C)c1noc(F)c1[O]	CCOCN(C)c1c(C#N)nn(C#N)c1C(C)c1noc(F)c1[O-]	69.9
[CH2]C(=O)Nc1cccc(CO)c1	[CH2-]C(=O)Nc1cccc(CO)c1	46.6
CC(=O)[N]c1cccc(CO)c1	CC(=O)[N-]c1cccc(CO)c1	64.7
CC(=O)Nc1cccc(C[O])c1	CC(=O)Nc1cccc(C[O-])c1	54.3
C=C(C([NH])=O)C1CC1	C=C(C([NH-])=O)C1CC1	67.5
[NH]C(=O)C1CCCSC1	[NH-]C(=O)C1CCCSC1	70.4
NC(=O)[C]1CCCSC1	NC(=O)[C-]1CCCSC1	37.2
COC([O])(O)Cc1ccc(C#N)cc1	COC([O-])(O)Cc1ccc(C#N)cc1	84.0
[CH2]S(=O)(=O)Cc1ccc(C#N)cc1	[CH2-]S(=O)(=O)Cc1ccc(C#N)cc1	63.4
CS(=O)(=O)[CH]c1ccc(C#N)cc1	CS(=O)(=O)[CH-]c1ccc(C#N)cc1	67.8
[NH]CN=CCCc1ccccc1	[NH-]CN=CCCc1ccccc1	28.9